Enthalpies of homolysis of NCc1ccns1, calculated (gas phase, 298.15 K, from a machine-learned potential, ±0.019 eV)

bond: radicals formed; enthalpy of homolysis (eV)
C-H: NCc1[c]cns1 + hydrogen atom ([H]); 5.036
C-H: NCc1c[c]ns1 + hydrogen atom ([H]); 4.784
N-H: [NH]Cc1ccns1 + hydrogen atom ([H]); 4.389
C-C: [CH2]N + [c]1ccns1; 4.346
C-H: N[CH]c1ccns1 + hydrogen atom ([H]); 3.414
C-N: amino radical ([NH2]) + [CH2]c1ccns1; 3.151